## Calculated electron affinities of radicals (gas phase, 298.15 K, ±0.6 kcal/mol)

radical: anion; electron affinity (kcal/mol)
CC(C)(C)c1cccc2ccc([S])cc12: CC(C)(C)c1cccc2ccc([S-])cc12; 57.6